# Bonds broken and formed, calculated (gas phase, 298.15 K, bond dissociation enthalpies in kcal/mol, ±0.5 kcal/mol)

CC(C)(C)C1NC1Cl + hydrogen bromide, Br -> bromomethane, CBr + CC(C)C1NC1Cl: ΔH 7.2 kcal/mol
  broken: C-C in CC(C)(C)C1NC1Cl 85.5, Br-H in hydrogen bromide, Br 87.2
  formed: C-Br in bromomethane, CBr 70.2, C-H in CC(C)C1NC1Cl 95.3

NCc1cc(CN)on1 + hydrogen sulfide, S -> NS + Cc1cc(CN)on1: ΔH 7.3 kcal/mol
  broken: N-C in NCc1cc(CN)on1 76.3, S-H in hydrogen sulfide, S 90.9
  formed: N-S in NS 66.6, C-H in Cc1cc(CN)on1 93.3